Computed conformers (isolated molecules, atoms numbered as in the SMILES, hydrogens last, ±0.4 kJ/mol):

**Fc1ccc(CSSCC(F)F)cc1**

conformer,shape,relative energy (kJ/mol)
1,C4-C5-C6-S7 -103°; C5-C6-S7-S8 60°; C6-S7-S8-C9 -89°; S7-S8-C9-C10 -69°; S8-C9-C10-F11 174°,0.00
2,C4-C5-C6-S7 -103°; C5-C6-S7-S8 61°; C6-S7-S8-C9 -90°; S7-S8-C9-C10 -81°; S8-C9-C10-F11 70°,3.61
3,C4-C5-C6-S7 -68°; C5-C6-S7-S8 -51°; C6-S7-S8-C9 -91°; S7-S8-C9-C10 93°; S8-C9-C10-F11 173°,5.26
4,C4-C5-C6-S7 -101°; C5-C6-S7-S8 59°; C6-S7-S8-C9 95°; S7-S8-C9-C10 -62°; S8-C9-C10-F11 -177°,6.38
5,C4-C5-C6-S7 -87°; C5-C6-S7-S8 -180°; C6-S7-S8-C9 86°; S7-S8-C9-C10 74°; S8-C9-C10-F11 69°,8.08

**C=C[C@H](C)CC[N+](=O)[O-]**

conformer,shape,relative energy (kJ/mol)
1,C1-C2-C3-C4 -129°; C2-C3-C5-C6 -66°; C3-C5-C6-N7 -63°; C5-C6-N7-O8 -60°,0.00
2,C1-C2-C3-C4 -120°; C2-C3-C5-C6 -62°; C3-C5-C6-N7 -177°; C5-C6-N7-O8 -88°,3.42
3,C1-C2-C3-C4 -122°; C2-C3-C5-C6 -63°; C3-C5-C6-N7 77°; C5-C6-N7-O8 -144°,4.37
4,C1-C2-C3-C4 11°; C2-C3-C5-C6 -56°; C3-C5-C6-N7 -58°; C5-C6-N7-O8 -67°,5.24
5,C1-C2-C3-C4 1°; C2-C3-C5-C6 64°; C3-C5-C6-N7 -178°; C5-C6-N7-O8 87°,7.26

**C/C(=C/Cc1ccccc1)C(C)(C)C**

conformer,shape,relative energy (kJ/mol)
1,C2-C3-C4-C5 -119°; C3-C4-C5-C6 -139°; C1-C2-C11-C12 -3°,0.00
2,C2-C3-C4-C5 -115°; C3-C4-C5-C6 -153°; C1-C2-C11-C12 -6°,0.06
3,C2-C3-C4-C5 -148°; C3-C4-C5-C6 79°; C1-C2-C11-C12 16°,1.74
4,C2-C3-C4-C5 -76°; C3-C4-C5-C6 153°; C1-C2-C11-C12 39°,1.75

**C/C(=C\Cc1ccccc1)C(C)(C)C**

conformer,shape,relative energy (kJ/mol)
1,C2-C3-C4-C5 -104°; C3-C4-C5-C6 39°; C1-C2-C11-C12 -51°,0.00
2,C2-C3-C4-C5 -114°; C3-C4-C5-C6 55°; C1-C2-C11-C12 -50°,0.03
3,C2-C3-C4-C5 -112°; C3-C4-C5-C6 -118°; C1-C2-C11-C12 -171°,0.28
4,C2-C3-C4-C5 -110°; C3-C4-C5-C6 -130°; C1-C2-C11-C12 -70°,0.54
5,C2-C3-C4-C5 68°; C3-C4-C5-C6 -142°; C1-C2-C11-C12 -172°,2.18

**NC(=O)[C@H]1C[C@H](Cl)C[C@](Br)(/C=N/O)N1**

conformer,shape,relative energy (kJ/mol)
1,H15-N1-C2-O3 -10°; N1-C2-C4-C5 -129°; C8-C9-C11-N12 -141°; C11-N12-O13-H24 -180°,0.00
2,H15-N1-C2-O3 -10°; N1-C2-C4-C5 -131°; C8-C9-C11-N12 0°; C11-N12-O13-H24 -179°,9.68
3,H15-N1-C2-O3 10°; N1-C2-C4-C5 12°; C8-C9-C11-N12 2°; C11-N12-O13-H24 -180°; C2 on C4 axial; Cl7 on C6 equatorial; Br10 on C9 axial; C11 on C9 equatorial,11.84
4,H15-N1-C2-O3 -173°; N1-C2-C4-C5 -103°; C8-C9-C11-N12 -139°; C11-N12-O13-H24 -178°; C2 on C4 equatorial; Cl7 on C6 axial; Br10 on C9 equatorial; C11 on C9 axial,14.04

**NC(=O)[C@H]1C[C@H](Cl)C[C@](Br)(/C=N\O)N1**

conformer,shape,relative energy (kJ/mol)
1,H15-N1-C2-O3 -156°; N1-C2-C4-C5 -131°; C8-C9-C11-N12 -164°; C11-N12-O13-H24 -178°; hydrogen bond N14-H···O13 1.92 Å,0.00
2,H15-N1-C2-O3 11°; N1-C2-C4-C5 10°; C8-C9-C11-N12 -168°; C11-N12-O13-H24 -177°; C2 on C4 axial; Cl7 on C6 equatorial; Br10 on C9 axial; C11 on C9 equatorial; hydrogen bond N14-H···O13 2.00 Å,11.15
3,H15-N1-C2-O3 -157°; N1-C2-C4-C5 -129°; C8-C9-C11-N12 -72°; C11-N12-O13-H24 178°,14.75
4,H15-N1-C2-O3 -5°; N1-C2-C4-C5 -101°; C8-C9-C11-N12 -161°; C11-N12-O13-H24 -180°; C2 on C4 equatorial; Cl7 on C6 axial; Br10 on C9 equatorial; C11 on C9 axial; hydrogen bond N14-H···O13 2.03 Å,17.19
5,H15-N1-C2-O3 -161°; N1-C2-C4-C5 -171°; C8-C9-C11-N12 -72°; C11-N12-O13-H24 180°; C2 on C4 axial; Cl7 on C6 equatorial; Br10 on C9 axial; C11 on C9 equatorial; hydrogen bond N14-H···O13 2.07 Å,18.04